**Acidities of C=CC(SC#N)[N+](=O)[O-], calculated (gas phase, 298.15 K, ±2 kJ/mol)**

| ion formed | atom | deprotonation enthalpy (kJ/mol) |
| --- | --- | --- |
| C=C[C-](SC#N)[N+](=O)[O-] | C | 1347.3 |